Conformers (computed, isolated molecules, atoms numbered as in the SMILES, hydrogens last, ±0.004 eV)

CC(=O)S/C=C/N1C[C@H](O)O[C@H]1OCC(C)(C)C

conformer: shape | energy above the lowest (eV)
1: C1-C2-S4-C5 176°; C2-S4-C5-C6 91°; C5-C6-N7-C8 14°; C8-C9-O10-H27 -50°; O11-C12-O13-C14 62° | 0.000
2: C1-C2-S4-C5 -175°; C2-S4-C5-C6 -100°; C5-C6-N7-C8 -172°; C8-C9-O10-H27 -171°; O11-C12-O13-C14 71° | 0.038
3: C1-C2-S4-C5 178°; C2-S4-C5-C6 139°; C5-C6-N7-C8 16°; C8-C9-O10-H27 -55°; O11-C12-O13-C14 -69° | 0.069
4: C1-C2-S4-C5 -177°; C2-S4-C5-C6 -136°; C5-C6-N7-C8 13°; C8-C9-O10-H27 -54°; O11-C12-O13-C14 -67° | 0.076
5: C1-C2-S4-C5 -177°; C2-S4-C5-C6 -148°; C5-C6-N7-C8 11°; C8-C9-O10-H27 -173°; O11-C12-O13-C14 -69° | 0.101

CC(=O)S/C=C\N1C[C@H](O)O[C@H]1OCC(C)(C)C

1: C1-C2-S4-C5 -179°; C2-S4-C5-C6 158°; C5-C6-N7-C8 -164°; C8-C9-O10-H27 -55°; O11-C12-O13-C14 -71° | 0.000
2: C1-C2-S4-C5 -177°; C2-S4-C5-C6 -180°; C5-C6-N7-C8 32°; C8-C9-O10-H27 -54°; O11-C12-O13-C14 -68° | 0.011
3: C1-C2-S4-C5 -178°; C2-S4-C5-C6 -174°; C5-C6-N7-C8 18°; C8-C9-O10-H27 -49°; O11-C12-O13-C14 61° | 0.015
4: C1-C2-S4-C5 179°; C2-S4-C5-C6 -164°; C5-C6-N7-C8 -173°; C8-C9-O10-H27 -50°; O11-C12-O13-C14 63° | 0.052
5: C1-C2-S4-C5 -178°; C2-S4-C5-C6 -171°; C5-C6-N7-C8 -174°; C8-C9-O10-H27 -49°; O11-C12-O13-C14 64° | 0.053

CC(=O)Sc1c(F)c(S)nn1C#N

1: C1-C2-S4-C5 -176°; C2-S4-C5-C6 -107°; C6-C8-S9-H17 179° | 0.000
2: C1-C2-S4-C5 175°; C2-S4-C5-C6 106°; C6-C8-S9-H17 -2° | 0.002
3: C1-C2-S4-C5 -180°; C2-S4-C5-C6 -106°; C6-C8-S9-H17 1° | 0.004
4: C1-C2-S4-C5 -178°; C2-S4-C5-C6 107°; C6-C8-S9-H17 -179° | 0.005

CC(=O)Sc1cccc(P(C)C)n1

1: C1-C2-S4-C5 -174°; C2-S4-C5-C6 -112°; C8-C9-P10-C11 -133° | 0.000
2: C1-C2-S4-C5 -4°; C2-S4-C5-C6 120°; C8-C9-P10-C11 61° | 0.056
3: C1-C2-S4-C5 4°; C2-S4-C5-C6 -122°; C8-C9-P10-C11 -77° | 0.058
4: C1-C2-S4-C5 -3°; C2-S4-C5-C6 120°; C8-C9-P10-C11 -74° | 0.064

CC(=O)Sc1nnns1

1: C1-C2-S4-C5 178°; C2-S4-C5-N6 -179° | 0.000
2: C1-C2-S4-C5 -179°; C2-S4-C5-N6 179° | 0.007

CC(=O)c1[nH]c(B(O)O[C@H](O)C2CCOCC2)nc1C

1: C1-C2-C4-N5 179°; N5-C6-B7-O8 180°; C6-B7-O8-H25 0°; C6-B7-O9-C10 -179°; B7-O9-C10-O11 -61°; C10 on C12 equatorial; hydrogen bond O11-H···O8 2.16 Å | 0.000
2: C1-C2-C4-N5 1°; N5-C6-B7-O8 179°; C6-B7-O8-H25 1°; C6-B7-O9-C10 180°; B7-O9-C10-O11 -61°; C10 on C12 equatorial; hydrogen bond O11-H···O8 2.18 Å | 0.100
3: C1-C2-C4-N5 179°; N5-C6-B7-O8 -5°; C6-B7-O8-H25 174°; C6-B7-O9-C10 165°; B7-O9-C10-O11 47°; C10 on C12 equatorial; hydrogen bond O8-H···O11 2.00 Å | 0.205
4: C1-C2-C4-N5 -180°; N5-C6-B7-O8 -30°; C6-B7-O8-H25 -10°; C6-B7-O9-C10 -12°; B7-O9-C10-O11 -104°; C10 on C12 equatorial | 0.386
5: C1-C2-C4-N5 180°; N5-C6-B7-O8 20°; C6-B7-O8-H25 6°; C6-B7-O9-C10 -179°; B7-O9-C10-O11 -109°; C10 on C12 equatorial | 0.409